**Enthalpies of isomers of C10H16O2 (computed, isolated molecules, 298.15 K, machine-learned potential, ±0.9 kJ/mol)**

| isomer | enthalpy above the lowest of these (kJ/mol) |
| --- | --- |
| C=C(COC)CO/C=C\C1CC1 | 0.0 |
| C=C(COC)CO/C=C/C1CC1 | 2.0 |